# Calculated enthalpies of homolysis (isolated molecules, 298.15 K, some bonds left out, ±0.6 kcal/mol)

## Cc1nc2nsnc2cc1[N+](=O)[O-]

| bond | radicals formed | enthalpy of homolysis (kcal/mol) |
| --- | --- | --- |
| C-C | methyl radical, [CH3] + O=[N+]([O-])c1[c]nc2nsnc2c1 | 100.0 |
| C-H | [CH2]c1nc2nsnc2cc1[N+](=O)[O-] + hydrogen atom, [H] | 91.4 |
| C-H | Cc1nc2nsnc2[c]c1[N+](=O)[O-] + hydrogen atom, [H] | 116.7 |

## Cc1nc[nH]c1CNc1nccc2ccccc12

| bond | radicals formed | enthalpy of homolysis (kcal/mol) |
| --- | --- | --- |
| C-C | methyl radical, [CH3] + [c]1nc[nH]c1CNc1nccc2ccccc12 | 108.9 |
| C-C | Cc1[c][nH]cn1 + [CH2]Nc1nccc2ccccc12 | 106.4 |
| C-N | [CH2]c1[nH]cnc1C + [NH]c1nccc2ccccc12 | 64.0 |
| C-H | [CH2]c1nc[nH]c1CNc1nccc2ccccc12 + hydrogen atom, [H] | 90.3 |
| C-H | Cc1n[c][nH]c1CNc1nccc2ccccc12 + hydrogen atom, [H] | 116.2 |
| N-H | CC1=C(CNc2nccc3ccccc23)[N]C=N1 + hydrogen atom, [H] | 91.6 |
| C-H | Cc1nc[nH]c1[CH]Nc1nccc2ccccc12 + hydrogen atom, [H] | 85.0 |
| N-H | Cc1nc[nH]c1C[N]c1nccc2ccccc12 + hydrogen atom, [H] | 91.8 |
| C-H | Cc1nc[nH]c1CNc1n[c]cc2ccccc12 + hydrogen atom, [H] | 108.7 |
| C-H | Cc1nc[nH]c1CNc1nc[c]c2ccccc12 + hydrogen atom, [H] | 115.0 |
| C-H | Cc1nc[nH]c1CNc1nccc2[c]cccc12 + hydrogen atom, [H] | 113.4 |
| C-H | Cc1nc[nH]c1CNc1nccc2c[c]ccc12 + hydrogen atom, [H] | 112.8 |
| C-H | Cc1nc[nH]c1CNc1nccc2cc[c]cc12 + hydrogen atom, [H] | 113.1 |
| C-H | Cc1nc[nH]c1CNc1nccc2ccc[c]c12 + hydrogen atom, [H] | 111.1 |